## Reaction enthalpies from bond strengths, calculated (gas phase, 298.15 K, bond dissociation enthalpies in kcal/mol, ±0.5 kcal/mol)

C=CC(Br)OC(C)=O + hydrogen bromide (Br) -> bromine (BrBr) + C=CCOC(C)=O; broken Br-C in C=CC(Br)OC(C)=O 53.7, Br-H in hydrogen bromide (Br) 87.2; formed Br-Br in bromine (BrBr) 46.0, C-H in C=CCOC(C)=O 83.2; ΔH 140.9 - 129.2 = 11.7 kcal/mol